Conformers, computed (isolated molecules, atoms numbered as in the SMILES, hydrogens last, ±0.4 kJ/mol)

C=C(C)C(=O)CCC(=O)C(C)=O

{"conformer": "1", "shape": "C1-C2-C4-O5 176°; C2-C4-C6-C7 -173°; C4-C6-C7-C8 -59°; C6-C7-C8-O9 -51°; C7-C8-C10-C11 -159°", "energy_above_the_lowest_kj_per_mol": 0.00}
{"conformer": "2", "shape": "C1-C2-C4-O5 -177°; C2-C4-C6-C7 167°; C4-C6-C7-C8 46°; C6-C7-C8-O9 -149°; C7-C8-C10-C11 -157°", "energy_above_the_lowest_kj_per_mol": 3.50}
{"conformer": "3", "shape": "C1-C2-C4-O5 179°; C2-C4-C6-C7 -180°; C4-C6-C7-C8 -179°; C6-C7-C8-O9 1°; C7-C8-C10-C11 180°", "energy_above_the_lowest_kj_per_mol": 7.53}

C=C(C)C(=O)CCC(=O)C1CCC1

{"conformer": "1", "shape": "C1-C2-C4-O5 -177°; C2-C4-C6-C7 174°; C4-C6-C7-C8 -66°; C6-C7-C8-O9 -22°; C7-C8-C10-C11 -78°", "energy_above_the_lowest_kj_per_mol": 0.00}
{"conformer": "2", "shape": "C1-C2-C4-O5 -179°; C2-C4-C6-C7 180°; C4-C6-C7-C8 66°; C6-C7-C8-O9 36°; C7-C8-C10-C11 -169°", "energy_above_the_lowest_kj_per_mol": 2.36}
{"conformer": "3", "shape": "C1-C2-C4-O5 179°; C2-C4-C6-C7 -180°; C4-C6-C7-C8 180°; C6-C7-C8-O9 4°; C7-C8-C10-C11 -178°", "energy_above_the_lowest_kj_per_mol": 5.75}

C=C(C)C(=O)CCC(=O)NC(C)=O

{"conformer": "1", "shape": "C1-C2-C4-O5 -180°; C2-C4-C6-C7 179°; C4-C6-C7-C8 -82°; C6-C7-C8-O9 -94°; C7-C8-N10-C11 -179°; hydrogen bond N10-H···O5 2.09 Å", "energy_above_the_lowest_kj_per_mol": 0.00}
{"conformer": "2", "shape": "C1-C2-C4-O5 -178°; C2-C4-C6-C7 175°; C4-C6-C7-C8 -69°; C6-C7-C8-O9 -13°; C7-C8-N10-C11 6°", "energy_above_the_lowest_kj_per_mol": 2.31}
{"conformer": "3", "shape": "C1-C2-C4-O5 4°; C2-C4-C6-C7 -178°; C4-C6-C7-C8 66°; C6-C7-C8-O9 32°; C7-C8-N10-C11 -179°", "energy_above_the_lowest_kj_per_mol": 7.29}
{"conformer": "4", "shape": "C1-C2-C4-O5 -1°; C2-C4-C6-C7 177°; C4-C6-C7-C8 -81°; C6-C7-C8-O9 -95°; C7-C8-N10-C11 -180°; hydrogen bond N10-H···O5 2.09 Å", "energy_above_the_lowest_kj_per_mol": 7.79}
{"conformer": "5", "shape": "C1-C2-C4-O5 -179°; C2-C4-C6-C7 -179°; C4-C6-C7-C8 -177°; C6-C7-C8-O9 0°; C7-C8-N10-C11 0°", "energy_above_the_lowest_kj_per_mol": 8.08}

C=C(C)C(=O)CCC(=O)P(C)C

{"conformer": "1", "shape": "C1-C2-C4-O5 -180°; C2-C4-C6-C7 179°; C4-C6-C7-C8 66°; C6-C7-C8-O9 29°; C7-C8-P10-C11 164°", "energy_above_the_lowest_kj_per_mol": 0.00}
{"conformer": "2", "shape": "C1-C2-C4-O5 -178°; C2-C4-C6-C7 174°; C4-C6-C7-C8 -69°; C6-C7-C8-O9 -17°; C7-C8-P10-C11 52°", "energy_above_the_lowest_kj_per_mol": 5.24}
{"conformer": "3", "shape": "C1-C2-C4-O5 179°; C2-C4-C6-C7 -179°; C4-C6-C7-C8 -175°; C6-C7-C8-O9 13°; C7-C8-P10-C11 -49°", "energy_above_the_lowest_kj_per_mol": 6.28}
{"conformer": "4", "shape": "C1-C2-C4-O5 0°; C2-C4-C6-C7 -178°; C4-C6-C7-C8 67°; C6-C7-C8-O9 29°; C7-C8-P10-C11 162°", "energy_above_the_lowest_kj_per_mol": 7.73}
{"conformer": "5", "shape": "C1-C2-C4-O5 -165°; C2-C4-C6-C7 -118°; C4-C6-C7-C8 73°; C6-C7-C8-O9 46°; C7-C8-P10-C11 68°", "energy_above_the_lowest_kj_per_mol": 8.56}

C=C(C)C(=O)CCC(=O)c1ccc(Cl)cc1

{"conformer": "1", "shape": "C1-C2-C4-O5 -175°; C2-C4-C6-C7 171°; C4-C6-C7-C8 -70°; C6-C7-C8-O9 -10°; C7-C8-C10-C11 1°", "energy_above_the_lowest_kj_per_mol": 0.00}
{"conformer": "2", "shape": "C1-C2-C4-O5 175°; C2-C4-C6-C7 101°; C4-C6-C7-C8 -68°; C6-C7-C8-O9 -77°; C7-C8-C10-C11 -8°", "energy_above_the_lowest_kj_per_mol": 7.72}
{"conformer": "3", "shape": "C1-C2-C4-O5 179°; C2-C4-C6-C7 86°; C4-C6-C7-C8 -179°; C6-C7-C8-O9 5°; C7-C8-C10-C11 -1°", "energy_above_the_lowest_kj_per_mol": 9.06}
{"conformer": "4", "shape": "C1-C2-C4-O5 5°; C2-C4-C6-C7 -179°; C4-C6-C7-C8 -178°; C6-C7-C8-O9 1°; C7-C8-C10-C11 1°", "energy_above_the_lowest_kj_per_mol": 9.56}

C=C(C)C(=O)CCC(=O)c1ccc(N)cc1

{"conformer": "1", "shape": "C1-C2-C4-O5 -177°; C2-C4-C6-C7 168°; C4-C6-C7-C8 -70°; C6-C7-C8-O9 -9°; C7-C8-C10-C11 -179°", "energy_above_the_lowest_kj_per_mol": 0.00}
{"conformer": "2", "shape": "C1-C2-C4-O5 180°; C2-C4-C6-C7 -180°; C4-C6-C7-C8 180°; C6-C7-C8-O9 0°; C7-C8-C10-C11 -180°", "energy_above_the_lowest_kj_per_mol": 0.45}
{"conformer": "3", "shape": "C1-C2-C4-O5 -7°; C2-C4-C6-C7 -179°; C4-C6-C7-C8 -180°; C6-C7-C8-O9 1°; C7-C8-C10-C11 -180°", "energy_above_the_lowest_kj_per_mol": 8.53}